## Computed vibrations (isolated molecules, harmonic)

### CCS[C@H]1CSCC[C@@H]1N[C@H](N)c1cnn[nH]1, C10H19N5S2

Vibrational wavenumbers, cm⁻¹: 25, 34, 50, 53, 70, 83, 107, 136, 166, 183, 191, 232, 248, 272, 286, 313, 322, 339, 374, 393, 423, 445, 467, 516, 596, 636, 675, 678, 702, 705, 740, 743, 762, 784, 792, 837, 841, 857, 876, 948, 991, 992, 1014, 1032, 1039, 1064, 1075, 1078, 1082, 1092, 1107, 1119, 1133, 1151, 1156, 1185, 1201, 1213, 1244, 1249, 1284, 1289, 1300, 1304, 1315, 1324, 1335, 1355, 1371, 1382, 1402, 1416, 1433, 1455, 1466, 1474, 1475, 1485, 1501, 1504, 1511, 1614, 1655, 2973, 3013, 3032, 3038, 3038, 3064, 3068, 3070, 3072, 3110, 3110, 3116, 3118, 3136, 3283, 3496, 3515, 3596, 3656
Zero-point energy: 8.262 eV
Entropy at 298.15 K (vibrations below 60 cm^-1 counted as 60): 573.1 J/(mol K)
Rotational constants (GHz): 0.610, 0.221, 0.185

### CCS[C@H]1CSCC[C@@H]1N[C@@H](N)c1cnn[nH]1, C10H19N5S2

Vibrational wavenumbers, cm⁻¹: 19, 35, 45, 49, 59, 78, 95, 114, 177, 181, 189, 233, 242, 252, 286, 303, 318, 339, 379, 411, 422, 438, 473, 514, 603, 630, 676, 696, 711, 738, 753, 769, 783, 792, 826, 838, 852, 853, 867, 947, 991, 1004, 1011, 1047, 1049, 1052, 1063, 1076, 1083, 1100, 1106, 1118, 1137, 1142, 1168, 1192, 1202, 1221, 1231, 1249, 1270, 1291, 1300, 1309, 1318, 1335, 1339, 1350, 1362, 1391, 1401, 1418, 1425, 1456, 1464, 1473, 1484, 1492, 1502, 1511, 1514, 1615, 1660, 2926, 3032, 3038, 3042, 3046, 3050, 3051, 3052, 3089, 3099, 3112, 3115, 3127, 3131, 3290, 3463, 3503, 3600, 3658
Zero-point energy: 8.265 eV
Entropy at 298.15 K (vibrations below 60 cm^-1 counted as 60): 578.4 J/(mol K)
Rotational constants (GHz): 0.490, 0.217, 0.170

### COc1ccc([C@H](O)CC(=O)CC(C)(C)C)cc1, C15H22O3

Vibrational wavenumbers, cm⁻¹: 19, 27, 34, 50, 63, 95, 116, 149, 172, 200, 225, 234, 252, 269, 290, 297, 304, 314, 330, 358, 395, 412, 414, 421, 424, 468, 509, 543, 556, 576, 589, 636, 645, 733, 754, 777, 829, 837, 843, 875, 912, 922, 943, 953, 955, 959, 966, 978, 1030, 1034, 1051, 1068, 1083, 1111, 1122, 1133, 1183, 1186, 1191, 1213, 1219, 1238, 1242, 1254, 1275, 1288, 1315, 1328, 1335, 1353, 1367, 1388, 1403, 1408, 1431, 1433, 1447, 1458, 1480, 1480, 1487, 1491, 1492, 1506, 1512, 1516, 1518, 1523, 1558, 1632, 1667, 1745, 2992, 3020, 3021, 3026, 3029, 3033, 3038, 3082, 3088, 3095, 3096, 3103, 3104, 3106, 3110, 3128, 3156, 3161, 3204, 3206, 3221, 3766
Zero-point energy: 9.398 eV
Entropy at 298.15 K (vibrations below 60 cm^-1 counted as 60): 586.3 J/(mol K)
Rotational constants (GHz): 0.980, 0.155, 0.142

### CNc1cc(Cc2ccncc2)c(N)c(S[C@H](F)C(C)(C)C)c1O, C18H24FN3OS

Vibrational wavenumbers, cm⁻¹: 20, 24, 26, 36, 38, 51, 78, 85, 134, 144, 153, 168, 191, 205, 214, 232, 250, 260, 260, 277, 279, 302, 314, 328, 340, 347, 356, 374, 379, 385, 400, 414, 436, 458, 470, 486, 502, 535, 550, 552, 587, 602, 671, 681, 691, 726, 742, 760, 774, 781, 805, 809, 838, 869, 882, 892, 911, 938, 957, 957, 959, 969, 985, 1006, 1008, 1025, 1054, 1064, 1082, 1091, 1105, 1143, 1149, 1169, 1191, 1196, 1213, 1223, 1230, 1242, 1256, 1263, 1287, 1301, 1302, 1311, 1327, 1360, 1364, 1375, 1403, 1405, 1406, 1434, 1445, 1458, 1473, 1477, 1486, 1493, 1495, 1498, 1505, 1511, 1512, 1528, 1529, 1529, 1544, 1608, 1644, 1646, 1652, 1672, 2989, 3027, 3029, 3034, 3037, 3072, 3073, 3076, 3104, 3107, 3110, 3119, 3123, 3133, 3136, 3167, 3171, 3185, 3186, 3192, 3515, 3609, 3614, 3703
Zero-point energy: 10.851 eV
Entropy at 298.15 K (vibrations below 60 cm^-1 counted as 60): 690.4 J/(mol K)
Rotational constants (GHz): 0.278, 0.141, 0.104

### NC(=O)/C=C/c1cccc(CF)c1, C10H10FNO

Vibrational wavenumbers, cm⁻¹: 23, 26, 76, 79, 116, 169, 199, 217, 256, 273, 333, 413, 433, 507, 520, 559, 571, 599, 657, 691, 736, 771, 798, 870, 904, 926, 933, 983, 994, 1012, 1016, 1049, 1072, 1094, 1116, 1180, 1188, 1243, 1272, 1279, 1301, 1341, 1351, 1397, 1416, 1484, 1512, 1521, 1627, 1632, 1659, 1690, 1760, 3051, 3100, 3160, 3171, 3173, 3184, 3204, 3211, 3608, 3747
Zero-point energy: 4.925 eV
Entropy at 298.15 K (vibrations below 60 cm^-1 counted as 60): 468.6 J/(mol K)
Rotational constants (GHz): 1.358, 0.380, 0.298

### NC(=O)/C=C\c1cccc(CF)c1, C10H10FNO

Vibrational wavenumbers, cm⁻¹: 26, 31, 44, 77, 147, 166, 204, 288, 322, 347, 374, 427, 445, 498, 516, 543, 572, 614, 687, 714, 744, 756, 799, 825, 889, 931, 942, 963, 993, 999, 1017, 1020, 1037, 1109, 1116, 1171, 1190, 1223, 1260, 1272, 1332, 1348, 1366, 1410, 1438, 1478, 1520, 1523, 1625, 1632, 1658, 1677, 1754, 3067, 3125, 3153, 3178, 3178, 3184, 3194, 3205, 3590, 3726
Zero-point energy: 4.939 eV
Entropy at 298.15 K (vibrations below 60 cm^-1 counted as 60): 460.0 J/(mol K)
Rotational constants (GHz): 1.070, 0.602, 0.425